# Computed conformers (gas phase, atoms numbered as in the SMILES, hydrogens last, ±0.4 kJ/mol)

## CC(C)[C@H](O)[C@@H](O)Cc1ccc(Cl)cc1

conformer	shape	relative energy (kJ/mol)
1	C1-C2-C4-O5 177°; C2-C4-O5-H24 49°; C2-C4-C6-O7 59°; C4-C6-O7-H26 50°; C4-C6-C8-C9 61°	0.0
2	C1-C2-C4-O5 -176°; C2-C4-O5-H24 165°; C2-C4-C6-O7 75°; C4-C6-O7-H26 31°; C4-C6-C8-C9 -58°; hydrogen bond O7-H···O5 2.05 Å	1.0
3	C1-C2-C4-O5 -63°; C2-C4-O5-H24 159°; C2-C4-C6-O7 86°; C4-C6-O7-H26 22°; C4-C6-C8-C9 -56°; hydrogen bond O7-H···O5 2.01 Å	1.2
4	C1-C2-C4-O5 -61°; C2-C4-O5-H24 -174°; C2-C4-C6-O7 179°; C4-C6-O7-H26 -157°; C4-C6-C8-C9 -48°; hydrogen bond O5-H···O7 2.19 Å	5.4
5	C1-C2-C4-O5 78°; C2-C4-O5-H24 -170°; C2-C4-C6-O7 176°; C4-C6-O7-H26 -175°; C4-C6-C8-C9 -175°; hydrogen bond O5-H···O7 2.11 Å	6.0

## N[C@H](CCl)[C@H]1CO1

conformer	shape	relative energy (kJ/mol)
1	H8-N1-C2-C3 -57°; N1-C2-C3-Cl4 61°; N1-C2-C5-C6 -24°	0.0
2	H8-N1-C2-C3 -56°; N1-C2-C3-Cl4 172°; N1-C2-C5-C6 -26°	1.5
3	H8-N1-C2-C3 61°; N1-C2-C3-Cl4 -64°; N1-C2-C5-C6 -139°	2.7
4	H8-N1-C2-C3 84°; N1-C2-C3-Cl4 173°; N1-C2-C5-C6 -28°	3.9
5	H8-N1-C2-C3 -65°; N1-C2-C3-Cl4 -47°; N1-C2-C5-C6 109°	8.3

## N[C@H](CCl)[C@@H]1CO1

conformer	shape	relative energy (kJ/mol)
1	H8-N1-C2-C3 -63°; N1-C2-C3-Cl4 66°; N1-C2-C5-C6 29°	0.0
2	H8-N1-C2-C3 -56°; N1-C2-C3-Cl4 66°; N1-C2-C5-C6 -99°	1.1
3	H8-N1-C2-C3 179°; N1-C2-C3-Cl4 -62°; N1-C2-C5-C6 -95°	1.7
4	H8-N1-C2-C3 -75°; N1-C2-C3-Cl4 174°; N1-C2-C5-C6 31°	2.7
5	H8-N1-C2-C3 58°; N1-C2-C3-Cl4 61°; N1-C2-C5-C6 -97°	5.1

## COCCc1cccc(CF)c1

conformer	shape	relative energy (kJ/mol)
1	C1-O2-C3-C4 -180°; O2-C3-C4-C5 -180°; C3-C4-C5-C6 92°; C8-C9-C10-F11 -168°	0.0
2	C1-O2-C3-C4 -180°; O2-C3-C4-C5 180°; C3-C4-C5-C6 -87°; C8-C9-C10-F11 4°	0.4
3	C1-O2-C3-C4 175°; O2-C3-C4-C5 -69°; C3-C4-C5-C6 -103°; C8-C9-C10-F11 -2°	0.5
4	C1-O2-C3-C4 175°; O2-C3-C4-C5 -69°; C3-C4-C5-C6 78°; C8-C9-C10-F11 -173°	1.0
5	C1-O2-C3-C4 -175°; O2-C3-C4-C5 69°; C3-C4-C5-C6 -75°; C8-C9-C10-F11 5°	1.7

## CS[C@H]1CCC(=O)[C@H](CN)C1

conformer	shape	relative energy (kJ/mol)
1	C1-S2-C3-C4 68°; C6-C8-C9-N10 44°; C8-C9-N10-H23 174°	0.0
2	C1-S2-C3-C4 170°; C6-C8-C9-N10 176°; C8-C9-N10-H23 174°	0.1
3	C1-S2-C3-C4 169°; C6-C8-C9-N10 45°; C8-C9-N10-H23 54°	0.5
4	C1-S2-C3-C4 165°; C6-C8-C9-N10 69°; C8-C9-N10-H23 172°; hydrogen bond N10-H···O7 2.28 Å	2.4
5	C1-S2-C3-C4 68°; C6-C8-C9-N10 177°; C8-C9-N10-H23 -164°	4.2

## CS[C@H]1CCC(=O)[C@@H](CN)C1

conformer	shape	relative energy (kJ/mol)
1	C1-S2-C3-C4 168°; C6-C8-C9-N10 -66°; C8-C9-N10-H23 74°	0.0
2	C1-S2-C3-C4 68°; C6-C8-C9-N10 -66°; C8-C9-N10-H23 -169°	0.1
3	C1-S2-C3-C4 172°; C6-C8-C9-N10 65°; C8-C9-N10-H23 -76°	1.4
4	C1-S2-C3-C4 170°; C6-C8-C9-N10 -65°; C8-C9-N10-H23 60°	3.5
5	C1-S2-C3-C4 170°; C6-C8-C9-N10 64°; C8-C9-N10-H23 -59°	5.1